Acidities (computed, gas phase, 298.15 K, from a machine-learned potential, ±0.5 kcal/mol)

**COC(=O)c1ccc(S(C)(=O)=O)cc1**

ion formed: atom, deprotonation enthalpy (kcal/mol)
- [CH2-]S(=O)(=O)c1ccc(C(=O)OC)cc1: C, 358.1

**COC(=O)c1ccc(S)cc1**

- COC(=O)c1ccc([S-])cc1: S, 331.3

**COCc1ccc(CC(C)=O)cc1**

- COCc1ccc([CH-]C(C)=O)cc1: C, 347.3
- [CH2-]C(=O)Cc1ccc(COC)cc1: C, 361.7

**COCc1ccc(N)cc1**

- COCc1ccc([NH-])cc1: N, 363.0